**Calculated bond dissociation enthalpies (isolated molecules, 298.15 K, machine-learned potential, ±0.02 eV)**

CS(=O)(=O)C1CCC(C(=O)O)CC1S:

bond: radicals formed | bond dissociation enthalpy (eV)
- C-S: [CH3] (methyl radical) + O=C(O)C1CCC([S](=O)=O)C(S)C1 | 3.037
- C-S: C[S](=O)=O + O=C(O)C1CC[CH]C(S)C1 | 3.067
- C-S: CS(=O)(=O)C1[CH]CC(C(=O)O)CC1 + [SH] (sulfanyl radical) | 3.183
- S-H: CS(=O)(=O)C1CCC(C(=O)O)CC1[S] + [H] (hydrogen atom) | 3.823
- C-C: CS(=O)(=O)C1CC[CH]CC1S + O=[C]O | 3.962
- C-H: CS(=O)(=O)C1CC[C](C(=O)O)CC1S + [H] (hydrogen atom) | 3.965
- C-H: CS(=O)(=O)C1CCC(C(=O)O)C[C]1S + [H] (hydrogen atom) | 4.006
- C-H: CS(=O)(=O)[C]1CCC(C(=O)O)CC1S + [H] (hydrogen atom) | 4.128
- C-H: CS(=O)(=O)C1[CH]CC(C(=O)O)CC1S + [H] (hydrogen atom) | 4.258
- C-H: CS(=O)(=O)C1C[CH]C(C(=O)O)CC1S + [H] (hydrogen atom) | 4.340
- C-H: CS(=O)(=O)C1CCC(C(=O)O)[CH]C1S + [H] (hydrogen atom) | 4.351
- C-H: [CH2]S(=O)(=O)C1CCC(C(=O)O)CC1S + [H] (hydrogen atom) | 4.494
- C-O: CS(=O)(=O)C1CCC([C]=O)CC1S + [OH] (hydroxyl radical) | 4.749
- O-H: CS(=O)(=O)C1CCC(C([O])=O)CC1S + [H] (hydrogen atom) | 4.780

CN(C)CC(O)=COC(F)(F)F:

- C-N: C[N]C + [CH2]C(O)=COC(F)(F)F | 2.933
- C-O: CN(C)CC(O)=C[O] + F[C](F)F | 3.008
- C-N: [CH3] (methyl radical) + C[N]CC(O)=COC(F)(F)F | 3.446
- O-H: CN(C)CC([O])=COC(F)(F)F + [H] (hydrogen atom) | 3.621
- C-H: CN(C)[CH]C(O)=COC(F)(F)F + [H] (hydrogen atom) | 3.750
- C-H: [CH2]N(C)CC(O)=COC(F)(F)F + [H] (hydrogen atom) | 4.095
- C-C: [CH2]N(C)C + O[C]=COC(F)(F)F | 4.311
- C-O: [CH]=C(O)CN(C)C + [O]C(F)(F)F | 4.786
- C-O: CN(C)C[C]=COC(F)(F)F + [OH] (hydroxyl radical) | 4.904
- C-H: CN(C)CC(O)=[C]OC(F)(F)F + [H] (hydrogen atom) | 4.951
- C-F: CN(C)CC(O)=CO[C](F)F + [F] (fluorine atom) | 5.572

CC(=S)OCC(F)F:

- C-O: CC([O])=S + [CH2]C(F)F | 2.747
- C-H: [CH2]C(=S)OCC(F)F + [H] (hydrogen atom) | 3.976
- C-C: [CH3] (methyl radical) + FC(F)CO[C]=S | 3.976
- C-C: [CH2]OC(C)=S + F[CH]F | 3.996
- C-O: C[C]=S + [O]CC(F)F | 4.120
- C-H: CC(=S)O[CH]C(F)F + [H] (hydrogen atom) | 4.318
- C-H: CC(=S)OC[C](F)F + [H] (hydrogen atom) | 4.423
- C-F: CC(=S)OC[CH]F + [F] (fluorine atom) | 5.165

CSc1ncccc1C(C)=O:

- C-S: [CH3] (methyl radical) + CC(=O)c1cccnc1[S] | 3.039
- C-S: C[S] + CC(=O)c1[c]nccc1 | 3.468
- C-C: CSc1ncccc1[C]=O + [CH3] (methyl radical) | 3.581
- C-C: CSc1[c]cccn1 + C[C]=O (acetyl radical) | 4.115
- C-H: [CH2]C(=O)c1cccnc1SC + [H] (hydrogen atom) | 4.125
- C-H: [CH2]Sc1ncccc1C(C)=O + [H] (hydrogen atom) | 4.134
- C-H: CSc1n[c]ccc1C(C)=O + [H] (hydrogen atom) | 4.658
- C-H: CSc1ncc[c]c1C(C)=O + [H] (hydrogen atom) | 4.947
- C-H: CSc1nc[c]cc1C(C)=O + [H] (hydrogen atom) | 4.951

NCCNC(=O)OCN:

- C-C: [CH2]N + [CH2]NC(=O)OCN | 3.292
- C-O: NCCNC([O])=O + [CH2]N | 3.744
- C-N: [NH2] (amino radical) + [CH2]CNC(=O)OCN | 3.805
- C-N: [CH2]OC(=O)NCCN + [NH2] (amino radical) | 3.901
- C-H: N[CH]CNC(=O)OCN + [H] (hydrogen atom) | 3.964
- C-H: NC[CH]NC(=O)OCN + [H] (hydrogen atom) | 4.012
- C-N: [CH2]CN + [NH]C(=O)OCN | 4.185
- C-O: NCCN[C]=O + NC[O] | 4.251
- C-H: N[CH]OC(=O)NCCN + [H] (hydrogen atom) | 4.265
- C-N: [NH]CCN + NCO[C]=O | 4.361
- N-H: [NH]CCNC(=O)OCN + [H] (hydrogen atom) | 4.386
- N-H: [NH]COC(=O)NCCN + [H] (hydrogen atom) | 4.458
- N-H: NCC[N]C(=O)OCN + [H] (hydrogen atom) | 4.663

CCc1cc2ccc(C(F)(F)F)cc2o1:

- C-C: [CH3] (methyl radical) + [CH2]c1cc2ccc(C(F)(F)F)cc2o1 | 3.259
- C-H: C[CH]c1cc2ccc(C(F)(F)F)cc2o1 + [H] (hydrogen atom) | 3.661
- C-H: [CH2]Cc1cc2ccc(C(F)(F)F)cc2o1 + [H] (hydrogen atom) | 4.448
- C-C: CCc1cc2cc[c]cc2o1 + F[C](F)F | 4.827
- C-C: [CH2]C (ethyl radical) + FC(F)(F)c1ccc2c[c]oc2c1 | 4.903
- C-H: CCc1cc2[c]cc(C(F)(F)F)cc2o1 + [H] (hydrogen atom) | 4.939
- C-H: CCc1cc2c[c]c(C(F)(F)F)cc2o1 + [H] (hydrogen atom) | 4.966
- C-H: CCc1cc2ccc(C(F)(F)F)[c]c2o1 + [H] (hydrogen atom) | 5.052
- C-F: CCc1cc2ccc([C](F)F)cc2o1 + [F] (fluorine atom) | 5.173
- C-H: CCc1[c]c2ccc(C(F)(F)F)cc2o1 + [H] (hydrogen atom) | 5.219